Enthalpies of isomers of C11H10N8O, computed (isolated molecules, 298.15 K, machine-learned potential, ±1.3 kJ/mol)

| isomer | enthalpy above the lowest of these (kJ/mol) |
| --- | --- |
| O=C(c1nn[nH]n1)[C@H]1C[C@H]1/C=C\N=N/c1ncccn1 | 30 |
| O=C(c1nn[nH]n1)[C@H]1C[C@@H]1/C=C/N=N/c1ncccn1 | 0 |
| O=C(c1nn[nH]n1)[C@H]1C[C@H]1/C=C/N=N\c1ncccn1 | 34 |
| O=C(c1nn[nH]n1)[C@H]1C[C@H]1/C=C/N=N/c1ncccn1 | 2 |